Computed bonds broken and formed (gas phase, 298.15 K, bond dissociation enthalpies in kJ/mol, from a machine-learned potential, ±1.9 kJ/mol)

CN=CCC1CC1 + hydrogen bromide (Br) → BrCC1CC1 + C=NC: ΔH 34.8 kJ/mol
  broken: C-C in CN=CCC1CC1 363.3, Br-H in hydrogen bromide (Br) 364.7
  formed: C-Br in BrCC1CC1 287.7, C-H in C=NC 405.5